## Deprotonation enthalpies (computed, isolated molecules, 298.15 K, from a machine-learned potential, ±0.02 eV)

### C=CCCC(C)CN

ion formed	atom	deprotonation enthalpy (eV)
C=CCCC(C)C[NH-]	N	17.042

### CCCC(C=O)CC=O

ion formed	atom	deprotonation enthalpy (eV)
CCCC(C=O)[CH-]C=O	C	15.205
CCC[C-](C=O)CC=O	C	15.258

### N#CN1CCN(S)CC1

ion formed	atom	deprotonation enthalpy (eV)
N#CN1CCN([S-])CC1	S	14.846

### SCN=CCCl

ion formed	atom	deprotonation enthalpy (eV)
[S-]CN=CCCl	S	14.955

### CC(=O)ONCCC#N

ion formed	atom	deprotonation enthalpy (eV)
[CH2-]C(=O)ONCCC#N	C	15.432
CC(=O)O[N-]CCC#N	N	15.539
CC(=O)ONC[CH-]C#N	C	15.658

### Sc1cccnc1Br

ion formed	atom	deprotonation enthalpy (eV)
[S-]c1cccnc1Br	S	14.339

### C=CCCC(=O)C=CO

ion formed	atom	deprotonation enthalpy (eV)
C=CCCC(=O)C=C[O-]	O	14.736
C=CC[CH-]C(=O)C=CO	C	15.288